Conformers, computed (gas phase, atoms numbered as in the SMILES, hydrogens last, machine-learned potential, ±0.4 kJ/mol):

NN[C@](O)([C@@H]1CCCC[C@H](C(N)=O)C1)[C@H]1CC[C@H]2CC[C@@H]2[C@H]1Br:

conformer: shape | ΔE (kJ/mol)
1: H24-N1-N2-C3 146°; N1-N2-C3-O4 -40°; N2-C3-O4-H27 26°; N2-C3-C5-C6 -179°; C9-C10-C11-N12 -91° | 0.00
2: H24-N1-N2-C3 153°; N1-N2-C3-O4 175°; N2-C3-O4-H27 59°; N2-C3-C5-C6 44°; C9-C10-C11-N12 -33° | 1.95
3: H24-N1-N2-C3 165°; N1-N2-C3-O4 65°; N2-C3-O4-H27 -172°; N2-C3-C5-C6 97°; C9-C10-C11-N12 -29° | 8.26
4: H24-N1-N2-C3 138°; N1-N2-C3-O4 22°; N2-C3-O4-H27 -27°; N2-C3-C5-C6 56°; C9-C10-C11-N12 -36° | 11.01
5: H24-N1-N2-C3 150°; N1-N2-C3-O4 -50°; N2-C3-O4-H27 32°; N2-C3-C5-C6 -50°; C9-C10-C11-N12 -96° | 11.34

NN[C@](O)(CC(O)(O)Cl)[C@@](O)(Cc1ccoc1)NO:

1: H20-N1-N2-C3 82°; N1-N2-C3-O4 -51°; N2-C3-O4-H23 132°; N2-C3-C5-C6 88°; C3-C5-C6-O7 55°; hydrogen bond O4-H···O19 1.71 Å; hydrogen bond O7-H···O4 1.77 Å | 0.00
2: H20-N1-N2-C3 120°; N1-N2-C3-O4 10°; N2-C3-O4-H23 -19°; N2-C3-C5-C6 23°; C3-C5-C6-O7 178°; hydrogen bond O11-H···O4 2.11 Å; hydrogen bond O19-H···O11 2.20 Å | 8.33
3: H20-N1-N2-C3 -56°; N1-N2-C3-O4 78°; N2-C3-O4-H23 73°; N2-C3-C5-C6 -52°; C3-C5-C6-O7 48°; hydrogen bond O4-H···O19 1.90 Å; hydrogen bond O11-H···O8 1.80 Å | 13.59
4: H20-N1-N2-C3 79°; N1-N2-C3-O4 163°; N2-C3-O4-H23 87°; N2-C3-C5-C6 -65°; C3-C5-C6-O7 -59°; hydrogen bond N1-H···O11 2.18 Å; hydrogen bond O11-H···O7 1.86 Å; hydrogen bond O19-H···O11 2.23 Å | 14.61
5: H20-N1-N2-C3 43°; N1-N2-C3-O4 48°; N2-C3-O4-H23 106°; N2-C3-C5-C6 151°; C3-C5-C6-O7 -49°; hydrogen bond O4-H···O19 1.68 Å; hydrogen bond O7-H···O4 1.75 Å | 15.79

NN[C@](O)(Cc1ccnc(OC(F)(F)F)n1)S(N)(=O)=O:

1: H21-N1-N2-C3 -151°; N1-N2-C3-O4 60°; N2-C3-O4-H24 -39°; N2-C3-C5-C6 -51°; C3-C5-C6-C7 -108° | 0.00
2: H21-N1-N2-C3 -144°; N1-N2-C3-O4 38°; N2-C3-O4-H24 -25°; N2-C3-C5-C6 67°; C3-C5-C6-C7 96° | 7.52
3: H21-N1-N2-C3 56°; N1-N2-C3-O4 68°; N2-C3-O4-H24 53°; N2-C3-C5-C6 -57°; C3-C5-C6-C7 -112° | 12.59
4: H21-N1-N2-C3 29°; N1-N2-C3-O4 62°; N2-C3-O4-H24 63°; N2-C3-C5-C6 -59°; C3-C5-C6-C7 79°; hydrogen bond O4-H···O19 2.30 Å | 19.41

NN[C@](O)(F)[C@H]1CC[C@H](OCc2ccncc2)SC1:

1: H20-N1-N2-C3 88°; N1-N2-C3-O4 161°; N2-C3-O4-H23 88°; N2-C3-C6-C7 174°; C8-C9-O10-C11 164°; C3 on C6 axial; O10 on C9 axial | 0.00
2: H20-N1-N2-C3 -154°; N1-N2-C3-O4 51°; N2-C3-O4-H23 -36°; N2-C3-C6-C7 -179°; C8-C9-O10-C11 -177° | 0.96
3: H20-N1-N2-C3 -153°; N1-N2-C3-O4 49°; N2-C3-O4-H23 -36°; N2-C3-C6-C7 169°; C8-C9-O10-C11 169° | 4.92
4: H20-N1-N2-C3 -155°; N1-N2-C3-O4 54°; N2-C3-O4-H23 -37°; N2-C3-C6-C7 -59°; C8-C9-O10-C11 98° | 11.57
5: H20-N1-N2-C3 -154°; N1-N2-C3-O4 49°; N2-C3-O4-H23 -36°; N2-C3-C6-C7 -69°; C8-C9-O10-C11 71° | 13.07